# Conformers of C[C@H]1CCC[C@H](Oc2cc(NN)cc3ccccc23)CN1, computed (isolated molecules, atoms numbered as in the SMILES, hydrogens last, ±0.1 kcal/mol)

conformer: shape | energy above the lowest (kcal/mol)
1: C5-C6-O7-C8 79°; C6-O7-C8-C9 1°; C9-C10-N11-N12 -162°; C10-N11-N12-H35 34° | 0.00
2: C5-C6-O7-C8 158°; C6-O7-C8-C9 -5°; C9-C10-N11-N12 161°; C10-N11-N12-H35 -34° | 0.25
3: C5-C6-O7-C8 159°; C6-O7-C8-C9 -5°; C9-C10-N11-N12 -38°; C10-N11-N12-H35 88° | 1.50
4: C5-C6-O7-C8 75°; C6-O7-C8-C9 -103°; C9-C10-N11-N12 -33°; C10-N11-N12-H35 -90° | 3.15
5: C5-C6-O7-C8 156°; C6-O7-C8-C9 -2°; C9-C10-N11-N12 -169°; C10-N11-N12-H35 178° | 5.30